**Computed effects of one substituent (gas phase, 298.15 K, ±0.5 kcal/mol)**

Bond dissociation enthalpy:

substituent	molecule	product	bond dissociation enthalpy (kcal/mol)
cyclopropyl	(4-pyridyl)cyclopropane (c1cc(C2CC2)ccn1)	[c]1cnccc1C1CC1 + [H]	112.6
methylthio	CSc1ccncc1	CSc1[c]cncc1 + [H]	112.7
vinyl	C=Cc1ccncc1	C=Cc1[c]cncc1 + [H]	112.7
benzyl	c1ccc(Cc2ccncc2)cc1	[c]1cnccc1Cc1ccccc1 + [H]	113.0
methyl	Cc1ccncc1	Cc1[c]cncc1 + [H]	113.0
isopropyl	CC(C)c1ccncc1	CC(C)c1[c]cncc1 + [H]	113.0
phenyl	(4-pyridyl)benzene (c1ccc(-c2ccncc2)cc1)	[c]1cnccc1-c1ccccc1 + [H]	113.0
hydroxymethyl	OCc1ccncc1	OCc1[c]cncc1 + [H]	113.1
H	pyridine (c1ccncc1)	[c]1cccnc1 + [H]	113.1
mercapto	Sc1ccncc1	Sc1[c]cncc1 + [H]	113.4
amino	Nc1ccncc1	Nc1[c]cncc1 + [H]	113.7
hydroxy	Oc1ccncc1	Oc1[c]cncc1 + [H]	113.8
acetoxy	CC(=O)Oc1ccncc1	CC(=O)Oc1[c]cncc1 + [H]	113.8
carboxy	O=C(O)c1ccncc1	O=C(O)c1[c]cncc1 + [H]	114.5
ethynyl	(4-pyridyl)acetylene (C#Cc1ccncc1)	C#Cc1[c]cncc1 + [H]	114.5
bromo	Brc1ccncc1	Brc1[c]cncc1 + [H]	114.6
methylsulfonyl	CS(=O)(=O)c1ccncc1	CS(=O)(=O)c1[c]cncc1 + [H]	114.8
cyano	N#Cc1ccncc1	N#Cc1[c]cncc1 + [H]	115.0
formyl	O=Cc1ccncc1	O=Cc1[c]cncc1 + [H]	115.5
nitro	O=[N+]([O-])c1ccncc1	O=[N+]([O-])c1[c]cncc1 + [H]	116.3

Proton affinity:

substituent	molecule	product	proton affinity (kcal/mol)
nitro	CN(C)c1cnc([N+](=O)[O-])cn1	CN(C)c1c[nH+]c([N+](=O)[O-])cn1	211.5
fluoro	CN(C)c1cnc(F)cn1	CN(C)c1c[nH+]c(F)cn1	212.1
bromo	CN(C)c1cnc(Br)cn1	CN(C)c1c[nH+]c(Br)cn1	217.7
carboxy	CN(C)c1cnc(C(=O)O)cn1	CN(C)c1c[nH+]c(C(=O)O)cn1	221.3
mercapto	CN(C)c1cnc(S)cn1	CN(C)c1c[nH+]c(S)cn1	221.5
methoxy	COc1cnc(N(C)C)cn1	COc1cnc(N(C)C)c[nH+]1	222.2
carbamoyl	CN(C)c1cnc(C(N)=O)cn1	CN(C)c1c[nH+]c(C(N)=O)cn1	222.6
methylthio	CSc1cnc(N(C)C)cn1	CSc1cnc(N(C)C)c[nH+]1	223.5
ethynyl	C#Cc1cnc(N(C)C)cn1	C#Cc1cnc(N(C)C)c[nH+]1	223.7
acetoxy	CC(=O)Oc1cnc(N(C)C)cn1	CC(=O)Oc1cnc(N(C)C)c[nH+]1	224.4
amino	CN(C)c1cnc(N)cn1	CN(C)c1c[nH+]c(N)cn1	224.8
cyclopropyl	CN(C)c1cnc(C2CC2)cn1	CN(C)c1c[nH+]c(C2CC2)cn1	226.5
methyl	Cc1cnc(N(C)C)cn1	Cc1cnc(N(C)C)c[nH+]1	226.5
methoxycarbonyl	COC(=O)c1cnc(N(C)C)cn1	COC(=O)c1cnc(N(C)C)c[nH+]1	226.9
ethyl	CCc1cnc(N(C)C)cn1	CCc1cnc(N(C)C)c[nH+]1	227.1
phenyl	CN(C)c1cnc(-c2ccccc2)cn1	CN(C)c1c[nH+]c(-c2ccccc2)cn1	228.2
hydroxymethyl	CN(C)c1cnc(CO)cn1	CN(C)c1c[nH+]c(CO)cn1	228.6
dimethylamino	CN(C)c1cnc(N(C)C)cn1	CN(C)c1c[nH+]c(N(C)C)cn1	230.2
benzyl	CN(C)c1cnc(Cc2ccccc2)cn1	CN(C)c1c[nH+]c(Cc2ccccc2)cn1	231.6
aminomethyl	CN(C)c1cnc(CN)cn1	CN(C)c1c[nH+]c(CN)cn1	233.5

substituent	molecule	product	proton affinity (kcal/mol)
cyano	N#CN(CO)C(=O)O	N#CN(CO)C(O)=[OH+]	185.3
nitro	O=C(O)N(CO)[N+](=O)[O-]	O=[N+]([O-])N(CO)C(O)=[OH+]	188.3
difluoromethyl	O=C(O)N(CO)C(F)F	OCN(C(O)=[OH+])C(F)F	194.7
H	O=C(O)NCO	OCNC(O)=[OH+]	201.0
2-furyl	O=C(O)N(CO)c1ccco1	OCN(C(O)=[OH+])c1ccco1	203.4
phenyl	O=C(O)N(CO)c1ccccc1	OCN(C(O)=[OH+])c1ccccc1	206.7
dimethylphosphino	CP(C)N(CO)C(=O)O	CP(C)N(CO)C(O)=[OH+]	208.9